Computed proton affinities (isolated molecules, 298.15 K, ±2 kJ/mol)

**O=S(=O)(CBr)NCC1CC1**

ion formed	atom	proton affinity (kJ/mol)
O=S(=[OH+])(CBr)NCC1CC1	O	806.7

**O=S(=O)(CBr)NCCc1ccccc1**

ion formed	atom	proton affinity (kJ/mol)
O=S(=[OH+])(CBr)NCCc1ccccc1	O	825.5

**O=S(=O)(CBr)NCCl**

ion formed	atom	proton affinity (kJ/mol)
O=S(=[OH+])(CBr)NCCl	O	762.5